**Reaction energies, computed (isolated molecules, 298.15 K, ±3 kJ/mol)**

reaction                                                                            ΔH (kJ/mol)  ΔG (kJ/mol)
NC(=O)CC(=O)OCCCl = C=COC(=O)CC(N)=O + hydrogen chloride, Cl                        57           12
NC(=O)CC(=O)OCCCl + chlorine, ClCl = NC(=O)C(Cl)C(=O)OCCCl + hydrogen chloride, Cl  -95          -93